**Calculated conformers (isolated molecules, atoms numbered as in the SMILES, hydrogens last, machine-learned potential, ±0.4 kJ/mol)**

O=[N+]([O-])[C@]1(O)NCC[C@@H]1Br

conformer	shape	ΔE (kJ/mol)
1	O1-N2-C4-O5 172°; N2-C4-O5-H11 15°; hydrogen bond O5-H···O3 1.88 Å	0.0
2	O1-N2-C4-O5 170°; N2-C4-O5-H11 -77°; hydrogen bond N6-H···O1 2.15 Å	18.0
3	O1-N2-C4-O5 -87°; N2-C4-O5-H11 -71°	25.1

17
O=[N+]([O-])[C@]1(O)NCC[C@@H]1Br conformer 1, 0.0 kJ/mol
O 2.152 0.895 0.063
N 1.150 1.517 0.331
O 1.082 2.725 0.521
C -0.200 0.703 0.414
O -1.136 1.572 0.911
N -0.002 -0.430 1.230
C -0.118 -1.681 0.474
C 0.132 -1.241 -0.969
C -0.520 0.126 -0.974
Br -0.059 1.256 -2.466
H -0.756 2.462 0.840
H -0.511 -0.369 2.096
H 0.617 -2.406 0.815
H -1.114 -2.120 0.572
H 1.198 -1.146 -1.163
H -0.311 -1.913 -1.699
H -1.605 0.049 -0.997

17
O=[N+]([O-])[C@]1(O)NCC[C@@H]1Br conformer 2, 18.0 kJ/mol
O -0.465 -2.026 1.198
N -0.398 -1.959 -0.022
O -0.697 -2.835 -0.801
C 0.102 -0.605 -0.600
O 0.341 -0.747 -1.938
N 1.263 -0.227 0.168
C 1.059 1.179 0.569
C -0.449 1.316 0.765
C -0.962 0.507 -0.413
Br -2.786 -0.095 -0.233
H 1.175 -1.214 -2.044
H 1.280 -0.792 1.008
H 1.410 1.833 -0.230
H 1.639 1.393 1.463
H -0.754 0.845 1.699
H -0.812 2.341 0.744
H -0.946 1.085 -1.332

17
O=[N+]([O-])[C@]1(O)NCC[C@@H]1Br conformer 3, 25.1 kJ/mol
O 1.970 1.647 1.421
N 0.765 1.515 1.364
O -0.057 2.063 2.085
C 0.185 0.692 0.216
O 0.038 1.626 -0.828
N -0.962 0.009 0.649
C -1.209 -1.151 -0.215
C 0.046 -1.226 -1.101
C 1.080 -0.412 -0.332
Br 1.855 -1.490 1.080
H -0.685 2.219 -0.597
H -1.741 0.576 0.940
H -1.320 -2.044 0.398
H -2.108 -1.031 -0.819
H -0.133 -0.730 -2.054
H 0.377 -2.243 -1.286
H 1.899 -0.019 -0.920

O=[N+]([O-])C1(OCCSc2cccnn2)CCCC1

conformer	shape	ΔE (kJ/mol)
1	O1-N2-C4-O5 2°; N2-C4-O5-C6 -72°; C4-O5-C6-C7 -129°; O5-C6-C7-S8 179°; C6-C7-S8-C9 -78°	0.0
2	O1-N2-C4-O5 -5°; N2-C4-O5-C6 70°; C4-O5-C6-C7 118°; O5-C6-C7-S8 178°; C6-C7-S8-C9 78°	0.6
3	O1-N2-C4-O5 176°; N2-C4-O5-C6 -70°; C4-O5-C6-C7 -144°; O5-C6-C7-S8 63°; C6-C7-S8-C9 77°	1.9
4	O1-N2-C4-O5 12°; N2-C4-O5-C6 71°; C4-O5-C6-C7 -165°; O5-C6-C7-S8 61°; C6-C7-S8-C9 68°	5.8
5	O1-N2-C4-O5 -32°; N2-C4-O5-C6 -68°; C4-O5-C6-C7 165°; O5-C6-C7-S8 -61°; C6-C7-S8-C9 -68°	8.9